Computed positions (Å) and forces (eV/Å, ±0.009), distorted molecules. Atoms in the order of the SMILES, hydrogens last

**CS/C(=C/C(C)(C)C)C1CC1**

Energy above the relaxed shape: 1.36 eV

29
positions, forces
C 3.65 0.14 -0.16 2.12 1.61 2.48
S 2.54 -0.05 1.19 0.28 -0.57 0.64
C 1.03 -0.08 0.33 -1.11 1.12 0.07
C 0.12 0.82 0.78 -1.95 -0.57 -0.65
C -1.44 1.01 0.45 2.79 -2.13 -0.98
C -2.27 -0.03 1.33 2.81 2.56 0.80
C -1.73 2.44 0.74 -1.96 -0.14 0.38
C -1.73 0.80 -1.11 -2.63 -4.41 4.34
C 0.82 -0.99 -0.82 -0.56 -2.57 -0.22
C 1.56 -2.34 -0.92 -0.21 0.27 2.45
C 0.06 -2.36 -0.57 1.06 0.77 -0.36
H 4.67 0.06 0.26 -0.65 0.31 -0.18
H 3.53 1.10 -0.61 -0.08 0.99 -0.38
H 3.61 -0.57 -0.87 -0.61 -2.67 -2.37
H 0.44 1.46 1.59 0.18 0.20 0.21
H -1.96 0.18 2.41 -1.09 -0.05 -1.22
H -3.26 0.21 1.04 -1.59 -0.31 0.41
H -1.95 -1.03 1.16 -0.04 -0.85 -0.64
H -1.57 2.72 1.77 0.11 0.05 0.36
H -1.19 3.07 0.10 0.78 0.70 -0.61
H -2.79 2.58 0.50 0.06 0.32 0.29
H -1.64 -0.31 -1.31 0.01 1.23 0.05
H -2.78 1.01 -1.26 -0.05 0.50 -0.37
H -1.08 1.28 -1.67 2.61 2.46 -2.61
H 0.52 -0.54 -1.76 0.21 0.07 0.08
H 2.26 -2.57 -0.02 -1.25 0.42 -1.95
H 1.85 -2.74 -1.88 0.09 0.17 -0.01
H -0.66 -2.74 -1.29 0.40 0.38 0.00
H -0.22 -2.59 0.45 0.28 0.13 -0.01

**COc1ccc(N[C@@H](C(=O)O)[N+](=O)[O-])cc1**

Energy above the relaxed shape: 4.03 eV

26
positions, forces
C -1.78 4.08 -1.23 0.01 0.00 -0.01
O -0.51 3.56 -1.60 -0.01 0.00 0.00
C -0.23 2.29 -1.18 0.02 0.01 -0.01
C -1.09 1.49 -0.44 -0.05 -0.02 0.01
C -0.69 0.21 -0.05 0.11 -0.01 -0.05
C 0.56 -0.28 -0.41 -0.03 -0.02 0.04
N 0.99 -1.58 -0.07 -0.22 0.31 0.31
C 0.27 -2.36 0.81 -1.93 -1.70 -2.21
C 0.99 -3.69 1.03 0.39 -0.10 0.07
O 2.12 -3.89 0.68 -0.33 0.08 -0.02
O 0.21 -4.56 1.66 -0.08 -0.01 0.04
N -0.15 -1.89 2.11 22.24 4.90 -4.38
O -0.93 -1.82 2.80 -16.87 -0.58 10.09
O 1.16 -1.21 2.69 -2.95 -2.15 -2.37
C 1.42 0.53 -1.16 0.01 0.01 -0.01
C 1.03 1.80 -1.53 0.00 -0.03 -0.01
H -2.59 3.48 -1.65 0.00 0.00 -0.01
H -1.82 5.08 -1.65 0.00 0.00 0.00
H -1.89 4.12 -0.15 0.00 0.00 0.02
H -2.06 1.84 -0.14 -0.01 0.01 0.00
H -1.37 -0.38 0.55 -0.03 0.05 -0.03
H 1.99 -1.72 -0.02 -0.04 0.05 0.25
H -0.77 -2.52 0.54 -0.19 -0.81 -1.77
H 0.74 -5.36 1.82 -0.01 0.03 0.02
H 2.39 0.16 -1.44 -0.01 0.01 0.02
H 1.69 2.44 -2.11 -0.01 0.00 0.01

**C#CCCO[SiH2][N+](=O)[O-]**

Energy above the relaxed shape: 1.02 eV

16
positions, forces
C 2.57 -1.00 -1.16 0.01 -0.02 0.00
C 1.67 -1.46 -0.50 0.02 -0.01 0.00
C 0.56 -1.97 0.29 0.02 0.01 -0.01
C -0.61 -1.00 0.32 -0.05 -0.10 -0.04
O -0.20 0.20 0.96 0.04 0.17 -0.15
Si -0.16 1.65 0.27 0.94 -0.09 -2.90
N -1.89 2.27 0.10 -0.05 0.03 -0.15
O -1.99 3.47 -0.14 0.03 -0.03 0.05
O -2.84 1.49 0.17 0.07 -0.01 0.02
H 3.37 -0.62 -1.74 -0.01 0.01 0.00
H 0.22 -2.92 -0.12 -0.01 0.01 0.00
H 0.89 -2.16 1.32 0.00 -0.01 0.01
H -0.95 -0.80 -0.70 0.01 0.02 0.01
H -1.44 -1.41 0.89 0.01 0.01 0.02
H 0.50 2.60 1.17 0.04 0.01 -0.07
H 0.44 1.65 -1.54 -1.07 0.00 3.20

**Cc1ccc(/C=N/C[S@@](C)=O)cc1**

Energy above the relaxed shape: 0.54 eV

26
positions, forces
C 2.11 -4.04 -0.07 -0.02 -1.97 -0.65
C 1.59 -2.70 -0.17 3.04 4.97 4.34
C 2.22 -1.65 0.75 -1.41 -1.44 -1.74
C 1.77 -0.34 0.74 0.47 -0.92 0.15
C 0.73 0.05 -0.10 -0.53 -0.15 -0.53
C 0.27 1.44 -0.08 -0.06 -0.02 -0.08
N -0.70 1.85 -0.81 0.03 0.02 0.05
C -1.09 3.21 -0.59 0.01 0.00 -0.03
S -2.19 3.33 0.87 -0.01 -0.01 -0.02
C -3.42 2.15 0.32 -0.01 0.02 0.00
O -1.45 2.68 1.98 0.01 0.00 0.02
C 0.15 -0.91 -0.94 0.15 0.85 0.42
C 0.60 -2.21 -0.94 -1.46 -1.05 -1.72
H 2.11 -4.47 -1.07 0.10 -0.42 0.02
H 3.12 -4.11 0.33 -0.09 0.27 -0.01
H 1.46 -4.64 0.56 0.04 -0.15 0.01
H 3.03 -1.94 1.40 0.00 -0.11 -0.04
H 2.22 0.39 1.40 0.04 0.01 0.03
H 0.80 2.11 0.60 0.01 0.01 0.02
H -1.64 3.61 -1.44 0.00 0.00 0.01
H -0.26 3.87 -0.34 -0.01 0.00 0.01
H -3.91 2.53 -0.58 0.01 -0.01 0.02
H -2.93 1.19 0.13 0.00 -0.01 0.00
H -4.14 2.06 1.13 0.01 0.00 -0.01
H -0.66 -0.60 -1.60 0.03 -0.05 0.02
H 0.15 -2.94 -1.60 -0.34 0.15 -0.27

**[SiH3]\C=C/C=C/C=C/[C@@H]1CO1**

Energy above the relaxed shape: 8.97 eV

22
positions, forces
Si 1.86 -1.01 4.05 -1.57 -7.19 -3.21
C -0.02 -1.75 3.46 13.12 8.25 -2.67
C -0.35 -1.37 2.29 -9.74 -3.69 0.19
C -0.09 -0.64 1.28 5.78 7.00 -9.26
C -0.69 -0.26 -0.13 -1.67 -6.43 12.65
C 0.01 0.36 -0.97 -2.19 3.12 -9.64
C -0.66 0.60 -2.23 -1.23 -0.78 1.14
C -0.19 1.45 -3.27 3.34 -0.12 2.87
C -1.06 1.98 -4.25 -8.68 14.37 2.16
O -0.44 1.03 -4.60 5.43 -11.28 -4.88
H 2.93 -2.27 3.83 -1.35 1.62 0.41
H 2.35 -0.11 3.22 1.14 3.17 -2.01
H 1.70 -0.90 5.33 -0.19 1.16 4.84
H -0.49 -2.28 3.97 -7.10 -7.80 7.78
H -1.54 -1.73 2.25 2.15 0.55 -0.78
H 1.06 -0.14 1.24 -2.68 -1.22 0.39
H -1.65 -0.74 -0.11 -0.74 0.26 -1.33
H 0.87 0.84 -1.00 3.95 1.41 1.22
H -1.72 0.24 -2.45 1.34 0.02 0.72
H 0.84 1.85 -3.11 -1.01 -0.02 -0.48
H -2.28 2.10 -4.02 2.83 -1.01 -0.72
H -0.69 3.01 -4.69 -0.95 -1.37 0.62

**C/C(O)=C\Br**

Energy above the relaxed shape: 1.33 eV

10
positions, forces
C -0.18 -0.94 0.84 1.32 -0.43 -1.33
C -0.31 0.09 -0.18 4.39 4.21 -2.71
O -1.57 0.22 -0.66 0.36 2.59 -1.71
C 0.80 0.95 -0.69 -3.12 -5.84 4.47
Br 2.50 0.51 0.18 -0.56 1.09 -1.05
H -0.75 -0.52 1.65 -0.16 -0.71 0.85
H -0.67 -1.76 0.27 0.31 -0.29 1.36
H 0.95 -1.10 1.04 -2.34 -0.14 0.03
H -1.53 1.04 -1.29 -0.44 -2.33 1.61
H 0.63 1.72 -1.34 0.24 1.84 -1.52

**OCC/C=C/C=N\CCO**

Energy above the relaxed shape: 9.59 eV

23
positions, forces
O -1.99 -2.01 2.22 5.90 1.93 -2.08
C -1.85 -0.85 3.09 3.56 -3.48 2.75
C -1.57 0.47 2.58 -2.19 2.55 -5.21
C -0.23 0.55 1.78 -3.60 -1.65 -3.35
C -0.11 0.25 0.37 15.62 2.05 14.84
C 1.45 0.62 -0.10 -9.47 -2.93 -6.59
N 1.55 0.43 -1.39 5.37 2.01 4.04
C 0.64 0.40 -2.47 -8.23 -2.07 14.03
C 1.29 0.43 -3.52 7.17 -0.84 -18.30
O 2.46 -0.55 -3.78 0.04 1.29 4.44
H -0.91 -1.98 1.71 -4.91 -0.44 1.85
H -2.67 -0.95 3.66 -2.92 0.45 1.56
H -1.01 -1.03 3.93 -1.20 -0.17 -1.72
H -1.76 1.31 3.32 0.52 -1.21 -0.78
H -2.46 0.57 1.70 2.09 0.32 2.15
H 0.56 0.67 2.43 2.29 0.24 0.88
H -0.78 0.36 -0.15 -12.79 1.33 -10.08
H 2.02 0.46 0.69 3.91 -0.23 2.80
H 0.32 -0.69 -2.27 -1.19 1.21 -0.53
H -0.09 1.28 -2.26 0.30 -1.80 -0.89
H 1.56 1.41 -3.88 0.97 0.51 0.45
H 0.58 0.18 -4.65 1.57 0.28 3.48
H 3.06 -0.60 -2.83 -2.79 0.63 -3.71

**Sc1cc(-c2ccccc2)[nH]n1**

Energy above the relaxed shape: 2.88 eV

20
positions, forces
S -4.21 2.29 0.46 -0.01 0.00 -0.01
C -2.62 1.59 0.67 0.00 0.00 -0.03
C -1.92 0.82 -0.29 -0.03 -0.03 -0.01
C -0.72 0.51 0.33 0.11 0.11 0.14
C 0.43 -0.26 -0.13 -1.01 1.07 0.70
C 1.72 0.04 0.31 0.02 0.13 0.13
C 2.81 -0.71 -0.13 1.33 0.67 0.75
C 2.62 -1.76 -1.02 6.22 2.61 3.11
C 1.38 -1.81 -1.27 -2.18 -11.54 -9.82
C 0.25 -1.32 -1.03 -4.83 4.66 3.10
N -0.77 1.09 1.55 -0.05 0.05 0.04
N -1.93 1.75 1.79 0.01 -0.02 0.02
H -4.24 2.83 1.68 0.00 0.00 0.00
H -2.23 0.55 -1.28 0.00 0.01 0.00
H 1.88 0.88 0.97 0.00 -0.04 -0.03
H 3.80 -0.46 0.21 0.04 0.16 0.14
H 3.47 -2.33 -1.37 -0.51 -0.17 -0.22
H 1.19 -2.88 -2.16 0.50 2.67 2.24
H -0.75 -1.57 -1.36 0.40 -0.34 -0.23
H -0.11 1.00 2.29 0.00 0.00 -0.01